# Computed tautomeric equilibria (isolated molecules, 298.15 K, machine-learned potential, ±0.5 kcal/mol)

tautomer A: tautomer B, ΔH (A to B) (kcal/mol), ΔG (A to B) (kcal/mol), B at equilibrium (%)
N=C(O)c1ccnc(Br)c1: NC(=O)c1ccnc(Br)c1, -11.5, -11.8, >99